Computed isomers of C13H15NO2 (isolated molecules, 298.15 K, machine-learned potential, ±0.3 kcal/mol)

isomer: enthalpy above the lowest of these (kcal/mol)
- CC(=O)NCC(=O)/C=C/c1ccc(C)cc1: 0.0
- CC(=O)NCC(=O)/C=C\c1ccc(C)cc1: 5.3